Computed heats of reaction (gas phase, 298.15 K, ±1.8 to 4 kJ/mol):

reaction: reaction enthalpy (kJ/mol) | Gibbs energy of reaction (kJ/mol)
- COCc1[nH]nnc1[N+](=O)[O-] + water (O) = COCc1cnn[nH]1 + nitric acid (O[N+](=O)[O-]): 113.5 | 107.4
- ClCOCc1cnn[nH]1 + hydrogen chloride (Cl) = COCc1cnn[nH]1 + chlorine (ClCl): 132.1 | 128.6
- COCc1[nH]nnc1Cl + hydrogen chloride (Cl) = COCc1cnn[nH]1 + chlorine (ClCl): 112.5 | 111.5
- dimethyl ether (COC) + Cc1cnn[nH]1 = COCc1cnn[nH]1 + methane (C): -16.8 | -9.1
- CC(=NO)c1coc(C)n1 + water (O) = CC(=O)c1coc(C)n1 + hydroxylamine (NO): 49.2 | 40.4
- CC(=O)c1coc(CCl)n1 + hydrogen chloride (Cl) = CC(=O)c1coc(C)n1 + chlorine (ClCl): 97.7 | 94.8
- Cc1nc(C(C)O)co1 = CC(=O)c1coc(C)n1 + hydrogen ([H][H]): 54.2 | 16.3
- CC(=O)c1nc(C)oc1Cl + hydrogen chloride (Cl) = CC(=O)c1coc(C)n1 + chlorine (ClCl): 102.9 | 100.5
- O=C(O)CC(CO)C(=O)O + water (O) = O=CC(CO)CC(=O)O + hydrogen peroxide (OO): 370.9 | 363.0
- O=C(O)CC(CO)CO = O=CC(CO)CC(=O)O + hydrogen ([H][H]): 77.9 | 38.1
- CNC(=O)CC(C=O)CO + water (O) = O=CC(CO)CC(=O)O + methylamine (CN): 40.4 | 35.5
- COC(O)C(CO)CC(=O)O = O=CC(CO)CC(=O)O + methanol (CO): 49.7 | -2.5
- CSc1c(Cl)ccc2cc(F)[nH]c12 + hydrogen chloride (Cl) = CSc1cccc2cc(F)[nH]c12 + chlorine (ClCl): 120.2 | 117.2
- CSc1ccc(Cl)c2cc(F)[nH]c12 + hydrogen chloride (Cl) = CSc1cccc2cc(F)[nH]c12 + chlorine (ClCl): 125.0 | 123.0
- Fc1cc2cccc(SCCl)c2[nH]1 + hydrogen chloride (Cl) = CSc1cccc2cc(F)[nH]c12 + chlorine (ClCl): 116.8 | 112.3
- CSc1cc([N+](=O)[O-])cc2cc(F)[nH]c12 + water (O) = CSc1cccc2cc(F)[nH]c12 + nitric acid (O[N+](=O)[O-]): 130.3 | 124.2
- C=CS + Cc1ccc(C#N)cc1 = N#Cc1ccc(C=CS)cc1 + methane (C): -27.0 | -16.8
- N#Cc1ccc(C=CS)c(Cl)c1 + hydrogen chloride (Cl) = N#Cc1ccc(C=CS)cc1 + chlorine (ClCl): 116.5 | 113.5
- N#Cc1ccc(C=CS)c([N+](=O)[O-])c1 + water (O) = N#Cc1ccc(C=CS)cc1 + nitric acid (O[N+](=O)[O-]): 102.3 | 95.1
- N#Cc1ccc(CC(O)S)cc1 = N#Cc1ccc(C=CS)cc1 + water (O): 38.8 | -10.6
- O=C=C(Br)CCl + hydrogen chloride (Cl) = CC(Br)=C=O + chlorine (ClCl): 110.3 | 108.6
- ethane (CC) + O=C=CBr = CC(Br)=C=O + methane (C): -20.6 | -18.3
- CC(Cl)=C=O + hydrogen bromide (Br) = CC(Br)=C=O + hydrogen chloride (Cl): -12.3 | -12.4
- CCOC(=O)NCC(C)=O + formamide (NC=O) = CC(=O)CNC(=O)OCC(N)=O + methane (C): -32.4 | -16.6
- CC(=O)CN + NC(=O)COC(=O)O = CC(=O)CNC(=O)OCC(N)=O + water (O): -42.4 | -28.5
- CC(O)(O)CNC(=O)OCC(N)=O = CC(=O)CNC(=O)OCC(N)=O + water (O): 25.9 | -26.6
- COC(C)(O)CNC(=O)OCC(N)=O = CC(=O)CNC(=O)OCC(N)=O + methanol (CO): 38.4 | -18.1
- ethane (CC) + O=COC(CC1CC1)[N+](=O)[O-] = CC(=O)OC(CC1CC1)[N+](=O)[O-] + methane (C): -47.0 | -45.3
- CC(=O)OC(C(Cl)C1CC1)[N+](=O)[O-] + hydrogen chloride (Cl) = CC(=O)OC(CC1CC1)[N+](=O)[O-] + chlorine (ClCl): 116.9 | 114.0
- CC(=O)OC(CC(C)C)[N+](=O)[O-] = CC(=O)OC(CC1CC1)[N+](=O)[O-] + hydrogen ([H][H]): 155.2 | 122.8
- CC(=O)OC(CC1CC1Cl)[N+](=O)[O-] + hydrogen chloride (Cl) = CC(=O)OC(CC1CC1)[N+](=O)[O-] + chlorine (ClCl): 115.8 | 113.5
- acetylene (C#C) + CCn1ccc(=O)cc1 = C#CCn1ccc(=O)cc1 + methane (C): -10.1 | -10.0
- C#CCn1ccc(=O)cc1[N+](=O)[O-] + water (O) = C#CCn1ccc(=O)cc1 + nitric acid (O[N+](=O)[O-]): 90.0 | 82.8
- C=CCn1ccc(=O)cc1 = C#CCn1ccc(=O)cc1 + hydrogen ([H][H]): 184.9 | 146.6
- C#CC(Cl)n1ccc(=O)cc1 + hydrogen chloride (Cl) = C#CCn1ccc(=O)cc1 + chlorine (ClCl): 111.0 | 108.1
- OB(O)NC(=S)Nc1ccc(F)c(Cl)c1 + hydrogen chloride (Cl) = OB(O)NC(=S)Nc1ccc(F)cc1 + chlorine (ClCl): 108.0 | 104.7
- O=[N+]([O-])c1cc(F)ccc1NC(=S)NB(O)O + water (O) = OB(O)NC(=S)Nc1ccc(F)cc1 + nitric acid (O[N+](=O)[O-]): 103.9 | 95.6
- O=[N+]([O-])c1cc(NC(=S)NB(O)O)ccc1F + water (O) = OB(O)NC(=S)Nc1ccc(F)cc1 + nitric acid (O[N+](=O)[O-]): 88.2 | 81.3
- OB(O)NC(=S)Nc1ccc(F)cc1Cl + hydrogen chloride (Cl) = OB(O)NC(=S)Nc1ccc(F)cc1 + chlorine (ClCl): 115.5 | 111.9
- OC1(Cl)COC(S)C1 + hydrogen chloride (Cl) = OC1COC(S)C1 + chlorine (ClCl): 131.5 | 128.6
- O=C1COC(S)C1 + hydrogen ([H][H]) = OC1COC(S)C1: -64.9 | -28.1
- SC1C=CCO1 + water (O) = OC1COC(S)C1: -44.3 | 3.7
- OC1COC(S)(Cl)C1 + hydrogen chloride (Cl) = OC1COC(S)C1 + chlorine (ClCl): 127.2 | 123.9
- CC1CCC(=NO)C(O)C1 + water (O) = CC1CCC(=O)C(O)C1 + hydroxylamine (NO): 39.9 | 34.1
- CC1CCC(O)C(O)C1 = CC1CCC(=O)C(O)C1 + hydrogen ([H][H]): 61.9 | 25.2
- CC1C=CC(=O)CC1 + water (O) = CC1CCC(=O)C(O)C1: -39.8 | 9.1
- CC1CCC(=O)C(=O)C1 + hydrogen ([H][H]) = CC1CCC(=O)C(O)C1: -105.8 | -66.2